Computed isomers (isolated molecules, 298.15 K)

C12H15NO4 (±0.03 eV)

| isomer | relative enthalpy (eV) |
| --- | --- |
| COc1ccc(CC(=O)OCNC(C)=O)cc1 | 0.000 |
| CC(=O)Oc1cccc(C(=O)OCN(C)C)c1 | 0.218 |
| CO[C@]1(C(=O)c2cnccc2O)CC[C@H](O)C1 | 0.804 |

C17H21N3O3 (±0.014 eV)

| isomer | relative enthalpy (eV) |
| --- | --- |
| CC(=O)[C@](C)(N[C@H]1CC[C@H]([N+](=O)[O-])C[C@H]1C#N)c1ccccc1 | 0.000 |
| CC(=O)[C@](C)(N[C@H]1CC[C@@H]([N+](=O)[O-])C[C@@H]1C#N)c1ccccc1 | 0.009 |
| CC(=O)[C@](C)(N[C@H]1CC[C@H]([N+](=O)[O-])C[C@@H]1C#N)c1ccccc1 | 0.017 |
| CC(=O)[C@](C)(N[C@H]1CC[C@@H]([N+](=O)[O-])C[C@H]1C#N)c1ccccc1 | 0.063 |

C13H21NSi (±0.011 eV)

| isomer | relative enthalpy (eV) |
| --- | --- |
| C#CC[Si](C)(C)[C@H]1CC[C@@H](C)[C@H](C#N)C1 | 0.075 |
| C#CC[Si](C)(C)[C@H]1CC[C@H](C)[C@@H](C#N)C1 | 0.012 |
| C#CC[Si](C)(C)[C@H]1CC[C@@H](C)[C@@H](C#N)C1 | 0.074 |
| C#CC[Si](C)(C)[C@H]1CC[C@H](C)[C@H](C#N)C1 | 0.000 |